Distorted molecules, computed forces (eV/Å, ±0.009) and positions (Å). Atoms in the order of the SMILES, hydrogens last

# CC[C@H]1C(=O)OC[C@@H]1CCO

Energy above the relaxed shape: 1.343 eV

atom Fx Fy Fz x y z
C1 0.009 0.036 -0.042 -2.471 -1.080 -0.396
C2 0.137 0.066 -0.141 -2.164 0.393 -0.166
C3 -0.801 -0.165 0.737 -0.911 0.645 0.661
C4 17.061 1.670 -12.776 -1.144 0.114 2.164
O5 -14.534 -1.327 10.602 -2.007 0.045 2.764
O6 -0.544 -0.267 0.995 0.196 -0.266 2.523
C7 -0.808 0.077 0.287 1.179 -0.033 1.502
C8 -0.309 -0.063 0.330 0.402 0.027 0.191
C9 -0.056 0.043 0.002 1.102 0.795 -0.916
C10 0.010 0.009 0.006 2.435 0.191 -1.305
O11 -0.030 -0.006 -0.003 2.196 -1.141 -1.739
H12 -0.024 -0.019 -0.001 -3.424 -1.190 -0.909
H13 0.005 -0.039 0.008 -2.539 -1.616 0.550
H14 -0.006 0.006 0.030 -1.711 -1.562 -1.010
H15 -0.058 0.029 -0.019 -2.999 0.859 0.359
H16 -0.071 -0.018 -0.024 -2.064 0.908 -1.123
H17 -0.027 -0.030 0.057 -0.765 1.729 0.763
H18 -0.011 -0.036 -0.007 1.900 -0.844 1.553
H19 0.032 0.039 -0.030 1.682 0.914 1.713
H20 0.009 0.006 -0.003 0.221 -0.995 -0.142
H21 0.002 -0.004 -0.002 1.267 1.829 -0.598
H22 0.002 0.011 -0.017 0.462 0.824 -1.799
H23 -0.013 -0.006 0.010 2.891 0.783 -2.104
H24 -0.004 -0.002 0.010 3.119 0.198 -0.451
H25 0.027 -0.006 -0.010 3.030 -1.535 -1.997

# CC(=O)O[C@@H]1C=C[C@H](OC(F)(F)F)C=C1

Energy above the relaxed shape: 0.281 eV

atom Fx Fy Fz x y z
C1 -0.015 0.035 0.028 4.220 -0.526 0.996
C2 -0.228 -0.223 0.091 2.802 -0.953 1.226
O3 0.027 0.103 -0.067 2.451 -2.012 1.680
O4 0.635 0.589 -0.673 1.943 0.022 0.860
C5 0.285 -2.418 4.169 0.549 -0.221 0.972
C6 -0.162 0.068 -1.064 0.032 -1.152 -0.030
C7 -0.104 -0.132 -0.116 -1.063 -0.870 -0.732
C8 0.061 0.035 -0.079 -1.886 0.353 -0.490
O9 -0.032 0.000 -0.017 -2.090 1.042 -1.758
C10 0.018 0.008 -0.025 -3.307 0.905 -2.290
F11 -0.003 -0.006 0.007 -3.326 1.516 -3.460
F12 -0.005 -0.004 0.010 -4.268 1.439 -1.524
F13 0.004 0.015 0.005 -3.648 -0.378 -2.479
C14 -0.109 0.173 0.070 -1.247 1.329 0.440
C15 -0.277 0.856 -0.687 -0.152 1.046 1.140
H16 0.009 -0.003 -0.008 4.459 0.297 1.667
H17 -0.016 0.012 0.006 4.883 -1.363 1.188
H18 -0.003 -0.004 0.001 4.340 -0.168 -0.023
H19 0.006 1.026 -1.900 0.462 -0.802 2.019
H20 0.018 0.046 0.078 0.590 -2.060 -0.215
H21 -0.086 -0.058 0.079 -1.412 -1.536 -1.510
H22 0.020 0.005 -0.010 -2.871 0.072 -0.107
H23 -0.083 -0.051 0.079 -1.730 2.293 0.527
H24 0.039 -0.068 0.022 0.279 1.777 1.809

# C=C/C=C(\CC)C(=O)CC=C

Energy above the relaxed shape: 0.278 eV

atom Fx Fy Fz x y z
C1 -0.098 -0.103 -0.076 -2.285 -2.196 1.109
C2 0.653 0.585 1.031 -1.847 -1.421 0.107
C3 -1.537 -0.462 -6.553 -0.914 -0.301 0.408
C4 -0.165 -0.595 1.990 -0.444 0.497 -0.635
C5 -0.114 -0.186 0.166 -0.761 0.354 -2.096
C6 0.010 -0.016 0.043 0.226 -0.578 -2.800
C7 -0.071 -0.028 -0.104 0.549 1.549 -0.291
O8 0.105 0.110 -0.078 1.093 2.184 -1.176
C9 0.025 -0.019 0.002 0.935 1.814 1.157
C10 0.014 -0.005 0.027 2.037 0.893 1.591
C11 -0.023 0.027 -0.021 1.989 0.117 2.672
H12 -0.014 -0.021 -0.016 -1.976 -2.013 2.131
H13 -0.024 -0.032 0.025 -2.956 -3.023 0.931
H14 0.150 0.194 0.015 -2.168 -1.632 -0.904
H15 1.078 0.513 3.522 -0.628 -0.166 1.352
H16 0.014 0.023 0.040 -0.711 1.338 -2.557
H17 0.001 -0.003 -0.010 -1.778 -0.016 -2.222
H18 -0.009 0.000 -0.003 1.242 -0.201 -2.693
H19 -0.007 0.006 -0.010 0.000 -0.652 -3.862
H20 0.005 0.006 -0.009 0.186 -1.578 -2.369
H21 0.000 0.007 0.006 1.291 2.844 1.176
H22 -0.003 0.011 0.006 0.084 1.729 1.830
H23 -0.012 0.001 0.004 2.921 0.885 0.962
H24 0.008 0.004 -0.002 1.122 0.107 3.320
H25 0.013 -0.015 0.003 2.817 -0.521 2.942

# Cc1ccc(/C=C\[C@H]2C[C@@H]2N)cc1

Energy above the relaxed shape: 0.147 eV

atom Fx Fy Fz x y z
C1 -3.165 -1.015 0.990 -1.423 2.842 -2.631
C2 -0.091 -0.050 0.018 -1.333 1.812 -1.542
C3 0.011 0.003 -0.002 -0.350 1.895 -0.555
C4 -0.012 0.008 -0.027 -0.278 0.962 0.471
C5 0.007 -0.010 0.018 -1.191 -0.094 0.544
C6 0.019 -0.013 0.003 -1.147 -1.107 1.609
C7 -0.026 0.009 -0.007 -0.053 -1.622 2.190
C8 -0.003 0.011 0.021 1.356 -1.320 1.834
C9 0.024 -0.026 0.007 2.261 -2.446 1.400
C10 0.014 0.005 0.021 1.813 -1.415 0.408
N11 0.020 0.005 -0.017 2.796 -0.462 -0.030
C12 0.008 0.010 -0.013 -2.190 -0.163 -0.430
C13 -0.014 0.007 -0.013 -2.251 0.766 -1.461
H14 3.366 1.096 -1.056 -0.512 3.143 -2.921
H15 -0.071 -0.026 0.016 -1.966 3.723 -2.286
H16 -0.063 -0.020 0.027 -1.946 2.449 -3.501
H17 0.000 0.004 0.007 0.364 2.709 -0.585
H18 0.013 0.001 0.009 0.483 1.062 1.231
H19 0.003 0.001 0.001 -2.112 -1.486 1.930
H20 0.003 0.003 -0.002 -0.205 -2.356 2.976
H21 -0.007 -0.010 -0.010 1.853 -0.548 2.410
H22 0.003 0.015 -0.002 1.829 -3.434 1.327
H23 -0.021 -0.001 -0.003 3.293 -2.402 1.714
H24 -0.015 -0.005 -0.017 1.053 -1.735 -0.296
H25 -0.005 -0.001 0.001 2.339 0.348 -0.430
H26 -0.005 0.004 0.006 3.378 -0.863 -0.754
H27 -0.004 -0.005 0.006 -2.916 -0.964 -0.387
H28 0.010 0.001 0.019 -3.026 0.681 -2.213